**Calculated geometry (isolated molecules, Å, at the energy minimum)**

FC(F)CSCc1ccncc1, C8H9F2NS:

21
FC(F)CSCc1ccncc1
N 1.33 2.37 -1.82
H 1.86 -0.96 -1.92
C -1.20 -0.84 2.59
C 0.13 2.35 -1.25
F -1.13 0.02 3.63
H 0.89 -1.21 2.66
H 2.89 1.22 -2.51
H -0.54 -2.06 -1.57
S 0.23 -2.18 0.63
H 0.42 0.06 1.52
H -1.56 -1.80 2.95
F -2.13 -0.35 1.73
C -0.54 1.18 -0.89
H -0.33 3.31 -1.07
H -1.52 1.23 -0.43
H -1.65 -1.17 -0.51
C 1.91 1.18 -2.05
C 0.07 -0.05 -1.14
C 0.15 -0.92 1.92
C 1.33 -0.03 -1.72
C -0.60 -1.33 -0.75

Rotational constants (GHz): 1.328, 0.506, 0.426

NCC1CCN(C(N)=O)CC1, C7H15N3O:

26
NCC1CCN(C(N)=O)CC1
H 0.25 2.82 -1.50
H -0.97 -1.76 -1.97
H 1.32 0.80 1.53
H 2.28 3.11 -0.26
C 0.55 0.35 0.90
C 0.72 -1.16 0.85
C -0.41 0.26 -1.40
N -0.27 -1.77 -0.03
H 1.71 -1.41 0.45
C -1.51 -2.16 0.42
H 0.77 -1.50 -1.79
H -0.33 0.63 -2.43
H -2.45 -2.96 1.97
H 1.19 4.12 0.40
N 1.42 3.14 0.27
N -1.59 -2.47 1.77
H -0.78 -2.89 2.20
H 1.60 0.78 -0.91
H -1.43 0.48 -1.06
H -0.59 2.66 0.03
C -0.21 -1.25 -1.39
H -0.42 0.58 1.36
C 0.60 0.96 -0.50
O -2.49 -2.23 -0.30
C 0.36 2.46 -0.47
H 0.66 -1.58 1.85

Rotational constants (GHz): 2.257, 0.630, 0.573

C[C@@H](COc1ncccc1B(O)O)N1CCc2c1ccnc2S, C15H18BN3O3S:

41
C[C@@H](COc1ncccc1B(O)O)N1CCc2c1ccnc2S
H -2.53 -0.64 0.20
O 0.31 -2.17 3.18
C 0.78 0.41 1.53
H -1.63 3.30 1.90
N -1.18 2.53 -2.26
H 2.75 -0.93 -2.63
H -2.02 1.20 3.20
B -0.53 -1.11 3.22
H 2.03 -2.52 -2.81
C -0.29 0.21 2.42
C 0.09 2.24 -2.53
C -1.37 0.32 -1.36
H -1.71 -2.01 4.46
H -2.74 -1.34 -1.40
C -2.01 -0.88 -0.72
C -0.03 0.06 -1.63
O -1.65 -1.18 3.99
C 0.17 2.54 1.02
C -0.95 2.47 1.83
H 1.06 -1.98 2.60
O 1.63 -0.65 1.34
C 2.37 -0.71 0.11
H 3.34 -1.12 0.37
H 1.54 -2.61 -0.38
S -3.58 1.89 -1.27
H -0.98 -2.83 -0.85
N 1.04 1.53 0.87
C 0.73 1.04 -2.26
C -1.16 1.29 2.54
H -3.54 3.13 -1.76
H 2.49 0.29 -0.28
C -0.81 -1.82 -0.48
H -0.57 -1.89 0.59
H 0.39 3.43 0.45
C -1.89 1.55 -1.67
H 3.48 -2.31 -1.83
H 0.65 3.04 -3.01
H 1.78 0.92 -2.50
C 1.67 -1.64 -0.88
C 2.53 -1.86 -2.11
N 0.32 -1.21 -1.21

Rotational constants (GHz): 0.322, 0.253, 0.193